# Bond dissociation enthalpies, computed (isolated molecules, 298.15 K, some bonds left out, ±0.6 kcal/mol)

## CC(=O)CC(N)c1ccc(C)cc1

bond: radicals formed | bond dissociation enthalpy (kcal/mol)
C-H: CC(=O)CC(N)c1[c]cc(C)cc1 + [H] | 112.4
C-C: CC(=O)CC(N)c1cc[c]cc1 + [CH3] | 103.3
N-H: CC(=O)CC([NH])c1ccc(C)cc1 + [H] | 102.2
C-H: [CH2]C(=O)CC(N)c1ccc(C)cc1 + [H] | 96.4
C-C: CC(=O)C[CH]N + Cc1cc[c]cc1 | 96.3
C-H: CC(=O)[CH]C(N)c1ccc(C)cc1 + [H] | 94.8
C-H: [CH2]c1ccc(C(N)CC(C)=O)cc1 + [H] | 89.3
C-C: C[C]=O + [CH2]C(N)c1ccc(C)cc1 | 85.9
C-C: [CH3] + Cc1ccc(C(N)C[C]=O)cc1 | 84.9
C-H: CC(=O)C[C](N)c1ccc(C)cc1 + [H] | 82.8
C-N: CC(=O)C[CH]c1ccc(C)cc1 + [NH2] | 76.0
C-C: [CH2]C(C)=O + Cc1ccc([CH]N)cc1 | 67.6

## COC(=O)C(O)C(=O)OCC(C)C

O-H: COC(=O)C([O])C(=O)OCC(C)C + [H] | 111.4
C-H: [CH2]C(C)COC(=O)C(O)C(=O)OC + [H] | 102.1
C-O: COC(=O)C(O)[C]=O + CC(C)C[O] | 100.2
C-H: [CH2]OC(=O)C(O)C(=O)OCC(C)C + [H] | 99.7
C-O: C[O] + CC(C)COC(=O)C(O)[C]=O | 99.7
C-H: COC(=O)C(O)C(=O)O[CH]C(C)C + [H] | 99.6
C-H: COC(=O)C(O)C(=O)OC[C](C)C + [H] | 96.9
C-O: COC(=O)C(O)C([O])=O + [CH2]C(C)C | 92.2
C-C: [CH2]OC(=O)C(O)C(=O)OC + C[CH]C | 89.8
C-O: COC(=O)[CH]C(=O)OCC(C)C + [OH] | 89.6
C-C: C[CH]COC(=O)C(O)C(=O)OC + [CH3] | 89.6
C-O: [CH3] + CC(C)COC(=O)C(O)C([O])=O | 88.7
C-H: COC(=O)[C](O)C(=O)OCC(C)C + [H] | 82.9
C-C: CO[C]=O + CC(C)COC(=O)[CH]O | 75.0
C-C: COC(=O)[CH]O + CC(C)CO[C]=O | 74.6